**Acidities of NCCC=CCBr, calculated (isolated molecules, 298.15 K, ±0.019 eV)**

{"ion_formed": "[NH-]CCC=CCBr", "atom": "N", "deprotonation_enthalpy_ev": 16.900}